Relaxed molecules, calculated positions (Å). Atoms in the order of the SMILES, hydrogens last

atom	x (Å)	y (Å)	z (Å)
C1	-1.79	0.13	0.97
C2	-0.83	0.89	0.08
C3	0.63	0.39	0.21
C4	1.55	1.35	-0.39
N5	2.29	2.05	-0.95
B6	0.88	-1.04	-0.46
O7	0.27	-2.11	0.10
O8	1.66	-1.22	-1.56
H9	-2.80	0.51	0.84
H10	-1.52	0.24	2.02
H11	-1.80	-0.93	0.73
H12	-1.13	0.82	-0.97
H13	-0.85	1.95	0.33
H14	0.87	0.32	1.28
H15	0.48	-2.92	-0.37
H16	2.08	-0.42	-1.87

SMILES: CC[C@H](C#N)B(O)O


atom	x (Å)	y (Å)	z (Å)
C1	1.35	-2.45	1.61
O2	1.91	-1.71	2.67
C3	1.91	-0.32	2.40
C4	0.53	0.26	2.48
C5	-0.13	0.80	1.45
O6	0.47	0.97	0.23
C7	-0.35	0.89	-0.87
C8	-1.53	0.15	-0.89
C9	-2.28	0.10	-2.06
C10	-1.87	0.78	-3.20
C11	-0.68	1.50	-3.17
C12	0.08	1.56	-2.01
H13	0.31	-2.19	1.44
H14	1.92	-2.29	0.69
H15	1.41	-3.50	1.89
H16	2.55	0.13	3.16
H17	2.34	-0.12	1.42
H18	0.01	0.22	3.43
H19	-1.13	1.20	1.53
H20	-1.84	-0.40	-0.01
H21	-3.20	-0.47	-2.07
H22	-2.45	0.73	-4.10
H23	-0.34	2.02	-4.05
H24	1.00	2.12	-1.97

SMILES: COC/C=C\Oc1ccccc1


atom	x (Å)	y (Å)	z (Å)
C1	1.27	0.07	2.87
C2	1.52	-0.47	1.68
C3	2.11	0.27	0.53
C4	1.21	0.40	-0.66
C5	-0.10	0.08	-0.68
C6	-0.90	0.26	-1.88
C7	-2.22	-0.01	-2.02
C8	-3.08	-0.54	-0.97
O9	-4.26	-0.77	-1.14
H10	0.85	-0.51	3.68
H11	1.49	1.11	3.07
H12	1.28	-1.52	1.52
H13	2.41	1.27	0.85
H14	3.03	-0.23	0.20
H15	1.66	0.79	-1.57
H16	-0.56	-0.29	0.22
H17	-0.37	0.65	-2.74
H18	-2.71	0.17	-2.97
H19	-2.62	-0.73	0.01

SMILES: C=CC/C=C/C=C\C=O